## Conformers of O=C(O)[C@H]1CCN(CO)C1 (calculated, isolated molecules, atoms numbered as in the SMILES, hydrogens last, from a machine-learned potential, ±0.1 kcal/mol)

conformer: shape, ΔE (kcal/mol)
- 1: O1-C2-O3-H11 -1°; O1-C2-C4-C5 -11°; C6-N7-C8-O9 -173°; N7-C8-O9-H19 54°, 0.00
- 2: O1-C2-O3-H11 178°; O1-C2-C4-C5 110°; C6-N7-C8-O9 176°; N7-C8-O9-H19 -63°; hydrogen bond O3-H···N7 1.87 Å, 0.04
- 3: O1-C2-O3-H11 0°; O1-C2-C4-C5 -7°; C6-N7-C8-O9 -69°; N7-C8-O9-H19 -54°, 0.11
- 4: O1-C2-O3-H11 1°; O1-C2-C4-C5 -97°; C6-N7-C8-O9 -70°; N7-C8-O9-H19 -54°, 0.40
- 5: O1-C2-O3-H11 1°; O1-C2-C4-C5 -118°; C6-N7-C8-O9 -64°; N7-C8-O9-H19 79°, 0.60